## Bonds broken and formed (computed, isolated molecules, 298.15 K, bond dissociation enthalpies in kJ/mol, machine-learned potential, ±2 kJ/mol)

CSCC(=O)NCC1CO1 + ClCl -> O=C(CSCCl)NCC1CO1 + Cl: ΔH -107 kJ/mol
  broken: C-H in CSCC(=O)NCC1CO1 400, Cl-Cl in ClCl 242
  formed: C-Cl in O=C(CSCCl)NCC1CO1 318, H-Cl in Cl 431

O=Cc1cnns1 + C -> CC=O + c1csnn1: ΔH 10 kJ/mol
  broken: C-C in O=Cc1cnns1 423, C-H in C 438
  formed: C-C in CC=O 353, C-H in c1csnn1 498

N#Cc1ccncc1C=O + ClCl -> Cl + N#Cc1cc(Cl)ncc1C=O: ΔH -122 kJ/mol
  broken: H-C in N#Cc1ccncc1C=O 454, Cl-Cl in ClCl 242
  formed: H-Cl in Cl 431, C-Cl in N#Cc1cc(Cl)ncc1C=O 387

CSC1CC(S)C(=O)O1 + S -> O=C1OC(S)CC1S + CS: ΔH 18 kJ/mol
  broken: C-S in CSC1CC(S)C(=O)O1 304, S-H in S 380
  formed: C-S in O=C1OC(S)CC1S 306, S-H in CS 360

CN(C)CC=N + C -> CC=N + CN(C)C: ΔH 15 kJ/mol
  broken: C-C in CN(C)CC=N 338, C-H in C 438
  formed: C-C in CC=N 374, C-H in CN(C)C 387